## Computed vibrations (isolated molecules, harmonic)

### C/N=C(/C[S@@](C)=O)c1ccc(C(F)(F)F)cc1, C11H12F3NOS

Vibrational wavenumbers, cm⁻¹: 6, 29, 42, 50, 86, 120, 133, 152, 163, 188, 210, 229, 262, 282, 299, 341, 359, 399, 408, 422, 425, 496, 542, 562, 585, 615, 640, 670, 700, 724, 754, 773, 801, 848, 862, 885, 959, 972, 984, 1021, 1026, 1041, 1075, 1092, 1106, 1121, 1132, 1168, 1179, 1186, 1207, 1213, 1249, 1310, 1325, 1339, 1350, 1358, 1437, 1440, 1447, 1451, 1461, 1493, 1509, 1556, 1618, 1665, 1691, 3029, 3050, 3068, 3105, 3115, 3134, 3155, 3171, 3185, 3186, 3210, 3211
Zero-point energy: 5.881 eV
Entropy at 298.15 K (vibrations below 60 cm^-1 counted as 60): 553.5 J/(mol K)
Rotational constants (GHz): 0.920, 0.190, 0.171

### C/N=C(\CS)C(F)F, C4H7F2NS

Vibrational wavenumbers, cm⁻¹: 55, 57, 96, 148, 200, 234, 252, 311, 365, 395, 564, 619, 666, 754, 829, 852, 1001, 1034, 1075, 1099, 1140, 1161, 1196, 1263, 1326, 1377, 1397, 1431, 1480, 1501, 1518, 1726, 2716, 3024, 3084, 3094, 3143, 3147, 3147
Zero-point energy: 3.005 eV
Entropy at 298.15 K (vibrations below 60 cm^-1 counted as 60): 404.9 J/(mol K)
Rotational constants (GHz): 1.951, 1.338, 0.941

### C/N=C(/CS)[C@@H]1CO1, C5H9NOS

Vibrational wavenumbers, cm⁻¹: 59, 83, 104, 146, 222, 258, 275, 306, 322, 469, 568, 614, 734, 771, 801, 884, 912, 983, 1017, 1064, 1102, 1104, 1142, 1172, 1181, 1215, 1261, 1281, 1333, 1413, 1435, 1459, 1493, 1519, 1522, 1707, 2700, 3015, 3080, 3093, 3119, 3134, 3137, 3162, 3225
Zero-point energy: 3.694 eV
Entropy at 298.15 K (vibrations below 60 cm^-1 counted as 60): 398.6 J/(mol K)
Rotational constants (GHz): 2.053, 1.432, 0.989

### C/N=C(\CS)[C@@H]1CO1, C5H9NOS

Vibrational wavenumbers, cm⁻¹: 72, 76, 126, 161, 204, 217, 256, 343, 374, 442, 554, 621, 742, 787, 828, 853, 901, 976, 1016, 1057, 1105, 1123, 1154, 1160, 1176, 1185, 1257, 1267, 1330, 1422, 1439, 1483, 1502, 1518, 1534, 1715, 2708, 3022, 3087, 3096, 3114, 3118, 3142, 3174, 3215
Zero-point energy: 3.698 eV
Entropy at 298.15 K (vibrations below 60 cm^-1 counted as 60): 396.9 J/(mol K)
Rotational constants (GHz): 2.039, 1.420, 0.941

### C/N=C(\CS)[N+](=O)[O-], C3H6N2O2S

Vibrational wavenumbers, cm⁻¹: 31, 54, 82, 160, 238, 260, 274, 368, 415, 437, 574, 662, 719, 770, 822, 853, 958, 1054, 1126, 1138, 1172, 1251, 1287, 1372, 1438, 1466, 1493, 1515, 1616, 1763, 2713, 3040, 3101, 3122, 3131, 3164
Zero-point energy: 2.706 eV
Entropy at 298.15 K (vibrations below 60 cm^-1 counted as 60): 398.0 J/(mol K)
Rotational constants (GHz): 2.060, 1.494, 0.934